Reaction thermochemistry, computed (isolated molecules, 298.15 K, from a machine-learned potential, ±0.04 eV):

reaction	type	ΔH (eV)
O=S(=O)(CCl)c1nnon1 + hydrogen chloride, Cl -> CS(=O)(=O)c1nnon1 + chlorine, ClCl	reverse of the chlorination of a saturated carbon	0.929
O=S(=O)(CCl)c1nnsn1 + hydrogen chloride, Cl -> CS(=O)(=O)c1nnsn1 + chlorine, ClCl	reverse of the chlorination of a saturated carbon	0.961
CS(=O)(=O)c1noc(OC2NCC(Cl)CO2)n1 + hydrogen chloride, Cl -> CS(=O)(=O)c1noc(OC2NCCCO2)n1 + chlorine, ClCl	reverse of the chlorination of a saturated carbon	1.272
O=S(=O)(CCl)c1noc(OC2NCCCO2)n1 + hydrogen chloride, Cl -> CS(=O)(=O)c1noc(OC2NCCCO2)n1 + chlorine, ClCl	reverse of the chlorination of a saturated carbon	0.817
O=S(=O)(CCl)c1nsc(O)c1S + hydrogen chloride, Cl -> CS(=O)(=O)c1nsc(O)c1S + chlorine, ClCl	reverse of the chlorination of a saturated carbon	0.944
CS(=O)(=O)c1nsnc1OC1CCCCC1Cl + hydrogen chloride, Cl -> CS(=O)(=O)c1nsnc1OC1CCCCC1 + chlorine, ClCl	reverse of the chlorination of a saturated carbon	1.327
O=S(=O)(CCl)c1nsnc1OC1CCCCC1 + hydrogen chloride, Cl -> CS(=O)(=O)c1nsnc1OC1CCCCC1 + chlorine, ClCl	reverse of the chlorination of a saturated carbon	0.963
O=S(=O)(CCl)c1oc(NO)nc1Cl + hydrogen chloride, Cl -> CS(=O)(=O)c1oc(NO)nc1Cl + chlorine, ClCl	reverse of the chlorination of a saturated carbon	0.978
CSC(C1CCCC1)C(Br)c1nnc[nH]1 -> CSC(=Cc1nnc[nH]1)C1CCCC1 + hydrogen bromide, Br	reverse of the addition of hydrogen bromide to the C=C bond	0.486
C=C(SC)C1CCCC1 + Cc1nnc[nH]1 -> CSC(=Cc1nnc[nH]1)C1CCCC1 + methane, C	reverse of the exchange of groups with methane	-0.303
CSC(Br)(Cc1nnc[nH]1)C1CCCC1 -> CSC(=Cc1nnc[nH]1)C1CCCC1 + hydrogen bromide, Br	reverse of the addition of hydrogen bromide to the C=C bond	0.583
CSC(=Cc1nnc(Cl)[nH]1)C1CCCC1 + hydrogen chloride, Cl -> CSC(=Cc1nnc[nH]1)C1CCCC1 + chlorine, ClCl	reverse of the chlorination of the aromatic ring	1.133
CSC(=Cc1nnc[nH]1)C1(Cl)CCCC1 + hydrogen chloride, Cl -> CSC(=Cc1nnc[nH]1)C1CCCC1 + chlorine, ClCl	reverse of the chlorination of a saturated carbon	1.370
methylcyclopentane, CC1CCCC1 + CSC=Cc1nnc[nH]1 -> CSC(=Cc1nnc[nH]1)C1CCCC1 + methane, C	reverse of the exchange of groups with methane	-0.343
CSC(O)(Cc1nnc[nH]1)C1CCCC1 -> CSC(=Cc1nnc[nH]1)C1CCCC1 + water, O	reverse of the addition of water to the C=C bond	0.459
CS(=O)C(=Cc1nnc[nH]1)C1CCCC1 + water, O -> CSC(=Cc1nnc[nH]1)C1CCCC1 + hydrogen peroxide, OO	reverse of the oxidation of the sulfur atom with hydrogen peroxide	2.257
CSC(=NO)c1cc(OC2CCNC2)c(C(=O)O)cc1[N+](=O)[O-] + ammonia, N -> CSC(=NO)c1cc(OC2CCNC2)c(C(N)=O)cc1[N+](=O)[O-] + water, O	reverse of the hydrolysis of the C(=O)-N bond	-0.212
NC(=O)c1cc([N+](=O)[O-])c(C(=NO)SCCl)cc1OC1CCNC1 + hydrogen chloride, Cl -> CSC(=NO)c1cc(OC2CCNC2)c(C(N)=O)cc1[N+](=O)[O-] + chlorine, ClCl	reverse of the chlorination of a saturated carbon	0.898
CSC(=NO)c1cc(OC2CCNC2)c(C(N)=O)cc1N + 2 water, O -> CSC(=NO)c1cc(OC2CCNC2)c(C(N)=O)cc1[N+](=O)[O-] + 3 hydrogen, [H][H]	reverse of the reduction of the nitro group with hydrogen	4.947
CSC(=NO)c1c([N+](=O)[O-])cc(C(N)=O)c(OC2CCNC2)c1Cl + hydrogen chloride, Cl -> CSC(=NO)c1cc(OC2CCNC2)c(C(N)=O)cc1[N+](=O)[O-] + chlorine, ClCl	reverse of the chlorination of the aromatic ring	0.989
CS(=O)C(=NO)c1cc(OC2CCNC2)c(C(N)=O)cc1[N+](=O)[O-] + water, O -> CSC(=NO)c1cc(OC2CCNC2)c(C(N)=O)cc1[N+](=O)[O-] + hydrogen peroxide, OO	reverse of the oxidation of the sulfur atom with hydrogen peroxide	2.095
CSC(NO)c1cc(OC2CCNC2)c(C(N)=O)cc1[N+](=O)[O-] -> CSC(=NO)c1cc(OC2CCNC2)c(C(N)=O)cc1[N+](=O)[O-] + hydrogen, [H][H]	reverse of the hydrogenation of the C=N bond	0.522
CSC(=NO)c1cc(OC2CCNC2)c(C)cc1[N+](=O)[O-] + formamide, NC=O -> CSC(=NO)c1cc(OC2CCNC2)c(C(N)=O)cc1[N+](=O)[O-] + methane, C	reverse of the exchange of groups with methane	-0.330
CSC=NO + Cc1cc(OC2CCNC2)c(C(N)=O)cc1[N+](=O)[O-] -> CSC(=NO)c1cc(OC2CCNC2)c(C(N)=O)cc1[N+](=O)[O-] + methane, C	reverse of the exchange of groups with methane	-0.158
CSC(C#N)(ONC1([Si](C)(C)C)CCOS1)n1cnnc1CCl + hydrogen chloride, Cl -> CSC(C#N)(ONC1([Si](C)(C)C)CCOS1)n1cnnc1C + chlorine, ClCl	reverse of the chlorination of a saturated carbon	1.011
CSC(C#N)(ONC1([Si](C)(C)C)CCOS1)n1c(C)nnc1[N+](=O)[O-] + water, O -> CSC(C#N)(ONC1([Si](C)(C)C)CCOS1)n1cnnc1C + nitric acid, O[N+](=O)[O-]	reverse of the nitration of the aromatic ring with nitric acid	0.694
CSC(C#N)(ONC1([Si](C)(C)C)CCOS1)n1c(C)nnc1Cl + hydrogen chloride, Cl -> CSC(C#N)(ONC1([Si](C)(C)C)CCOS1)n1cnnc1C + chlorine, ClCl	reverse of the chlorination of the aromatic ring	0.904
acetonitrile, CC#N + CSC(ONC1([Si](C)(C)C)CCOS1)n1cnnc1C -> CSC(C#N)(ONC1([Si](C)(C)C)CCOS1)n1cnnc1C + methane, C	reverse of the exchange of groups with methane	0.252
CSC(C#N)(ONC1([Si](C)(C)CCl)CCOS1)n1cnnc1C + hydrogen chloride, Cl -> CSC(C#N)(ONC1([Si](C)(C)C)CCOS1)n1cnnc1C + chlorine, ClCl	reverse of the chlorination of a saturated carbon	1.056
hydrogen cyanide, C#N + CSC(C)(ONC1([Si](C)(C)C)CCOS1)n1cnnc1C -> CSC(C#N)(ONC1([Si](C)(C)C)CCOS1)n1cnnc1C + methane, C	reverse of the exchange of groups with methane	-0.037
Cc1nncn1C(C#N)(ONC1([Si](C)(C)C)CCOS1)S(C)=O + water, O -> CSC(C#N)(ONC1([Si](C)(C)C)CCOS1)n1cnnc1C + hydrogen peroxide, OO	reverse of the oxidation of the sulfur atom with hydrogen peroxide	2.068
CSC(ONC1([Si](C)(C)C)CCOS1)(C(N)=O)n1cnnc1C -> CSC(C#N)(ONC1([Si](C)(C)C)CCOS1)n1cnnc1C + water, O	reverse of the addition of water to the C≡N bond	1.111
CSC(C(=O)NC(=O)CCl)C(C)c1ccc(C(C)=O)nn1 + hydrogen chloride, Cl -> CSC(C(=O)NC(C)=O)C(C)c1ccc(C(C)=O)nn1 + chlorine, ClCl	reverse of the chlorination of a saturated carbon	0.831
acetic acid, CC(=O)O + CSC(C(N)=O)C(C)c1ccc(C(C)=O)nn1 -> CSC(C(=O)NC(C)=O)C(C)c1ccc(C(C)=O)nn1 + water, O	reverse of the hydrolysis of the C(=O)-N bond	0.048
ethane, CC + CSC(Cc1ccc(C(C)=O)nn1)C(=O)NC(C)=O -> CSC(C(=O)NC(C)=O)C(C)c1ccc(C(C)=O)nn1 + methane, C	reverse of the exchange of groups with methane	-0.216
CSC(C(=O)NC(C)=O)C(C)c1nnc(C(C)=O)cc1[N+](=O)[O-] + water, O -> CSC(C(=O)NC(C)=O)C(C)c1ccc(C(C)=O)nn1 + nitric acid, O[N+](=O)[O-]	reverse of the nitration of the aromatic ring with nitric acid	0.894
CCc1ccc(C(C)=O)nn1 + CSC(C)C(=O)NC(C)=O -> CSC(C(=O)NC(C)=O)C(C)c1ccc(C(C)=O)nn1 + methane, C	reverse of the exchange of groups with methane	-0.220
CC(=O)NC(=O)C(C(C)c1ccc(C(C)=O)nn1)S(C)=O + water, O -> CSC(C(=O)NC(C)=O)C(C)c1ccc(C(C)=O)nn1 + hydrogen peroxide, OO	reverse of the oxidation of the sulfur atom with hydrogen peroxide	2.110
CSC(C(=O)NC(C)=O)C(C)c1ccc(C(C)(O)O)nn1 -> CSC(C(=O)NC(C)=O)C(C)c1ccc(C(C)=O)nn1 + water, O	reverse of the hydration of the carbonyl group	0.059
CN=C(C)c1ccc(C(C)C(SC)C(=O)NC(C)=O)nn1 + water, O -> CSC(C(=O)NC(C)=O)C(C)c1ccc(C(C)=O)nn1 + methylamine, CN	reverse of the imine formation with methylamine	-0.005
CSC(Cl)(C(=O)c1ccccn1)c1ccns1 + hydrogen chloride, Cl -> CSC(C(=O)c1ccccn1)c1ccns1 + chlorine, ClCl	reverse of the chlorination of a saturated carbon	0.916
CN=C(c1ccccn1)C(SC)c1ccns1 + water, O -> CSC(C(=O)c1ccccn1)c1ccns1 + methylamine, CN	reverse of the imine formation with methylamine	-0.062
CS(=O)C(C(=O)c1ccccn1)c1ccns1 + water, O -> CSC(C(=O)c1ccccn1)c1ccns1 + hydrogen peroxide, OO	reverse of the oxidation of the sulfur atom with hydrogen peroxide	2.152
COC(O)(c1ccccn1)C(SC)c1ccns1 -> CSC(C(=O)c1ccccn1)c1ccns1 + methanol, CO	reverse of the addition of methanol to the carbonyl group	0.333
CSC(C(=O)c1cc(Cl)ccn1)c1ccns1 + hydrogen chloride, Cl -> CSC(C(=O)c1ccccn1)c1ccns1 + chlorine, ClCl	reverse of the chlorination of the aromatic ring	1.240
CSC(C(=O)c1cccc(Cl)n1)c1ccns1 + hydrogen chloride, Cl -> CSC(C(=O)c1ccccn1)c1ccns1 + chlorine, ClCl	reverse of the chlorination of the aromatic ring	1.256
CSC(C(=O)c1cccc([N+](=O)[O-])n1)c1ccns1 + water, O -> CSC(C(=O)c1ccccn1)c1ccns1 + nitric acid, O[N+](=O)[O-]	reverse of the nitration of the aromatic ring with nitric acid	1.146
CSC(C(=O)c1ncccc1[N+](=O)[O-])c1ccns1 + water, O -> CSC(C(=O)c1ccccn1)c1ccns1 + nitric acid, O[N+](=O)[O-]	reverse of the nitration of the aromatic ring with nitric acid	0.950